Tautomers, calculated (gas phase, 298.15 K, machine-learned potential, ±2 kJ/mol):

| tautomer A | tautomer B | ΔH (A to B) (kJ/mol) | ΔG (A to B) (kJ/mol) |
| --- | --- | --- | --- |
| CS(=O)(=O)CC(O)=NCCN | CS(=O)(=O)CC(=O)NCCN | -62.0 | -61.0 |
| CS(=O)(=O)C=C(O)NCCN | CS(=O)(=O)CC(=O)NCCN | -58.9 | -59.8 |
| CN(C)c1ccc2ccc(=N)cc-2[nH]1 | CN(C)c1ccc2ccc(N)cc2n1 | -123.8 | -124.5 |
| CCCNC(O)=NCS | CCCNC(=O)NCS | -64.9 | -64.9 |
| CCCN=C(O)NCS | CCCNC(=O)NCS | -69.5 | -70.2 |
| Cc1ccc(C=CC(O)=CN)cc1 | Cc1ccc(C=CC(=O)CN)cc1 | -20.4 | -23.8 |
| Cc1ccc(C=CC(O)C=N)cc1 | Cc1ccc(C=CC(=O)CN)cc1 | -54.7 | -57.7 |
| CC#CC1CCC=C1O | CC#CC1CCCC1=O | -41.7 | -42.7 |
| CC#CC1=C(O)CCC1 | CC#CC1CCCC1=O | -13.5 | -13.7 |
| O=CC=C(O)c1ccncc1 | O=CCC(=O)c1ccncc1 | 19.8 | 14.4 |
| O=C(C=CO)c1ccncc1 | O=CCC(=O)c1ccncc1 | 20.6 | 15.7 |